**Conformers, computed (isolated molecules, atoms numbered as in the SMILES, hydrogens last, ±0.4 kJ/mol)**

N[C@H]1CCN(C(=O)OB(O)N(CC(=O)O)c2nnc(S)[nH]2)C1:

conformer: shape | relative energy (kJ/mol)
1: H23-N1-C2-C3 -50°; C4-N5-C6-O7 -175°; N5-C6-O8-B9 -171°; C6-O8-B9-O10 -4°; O8-B9-O10-H30 0°; hydrogen bond O10-H···O7 1.79 Å; hydrogen bond N21-H···O10 2.06 Å | 0.00
2: H23-N1-C2-C3 -50°; C4-N5-C6-O7 -177°; N5-C6-O8-B9 -174°; C6-O8-B9-O10 -4°; O8-B9-O10-H30 0°; hydrogen bond O10-H···O7 1.78 Å; hydrogen bond N21-H···O10 2.06 Å | 0.04
3: H23-N1-C2-C3 177°; C4-N5-C6-O7 -5°; N5-C6-O8-B9 -171°; C6-O8-B9-O10 -6°; O8-B9-O10-H30 1°; hydrogen bond O10-H···O7 1.85 Å; hydrogen bond N21-H···O14 2.06 Å | 8.96
4: H23-N1-C2-C3 -178°; C4-N5-C6-O7 2°; N5-C6-O8-B9 179°; C6-O8-B9-O10 2°; O8-B9-O10-H30 -1°; hydrogen bond O10-H···O7 1.81 Å | 10.05
5: H23-N1-C2-C3 180°; C4-N5-C6-O7 179°; N5-C6-O8-B9 179°; C6-O8-B9-O10 -1°; O8-B9-O10-H30 1°; hydrogen bond O10-H···O7 1.82 Å | 27.52

N[C@H]1CCN1CCO:

1: H9-N1-C2-C3 78°; C4-N5-C6-C7 177°; N5-C6-C7-O8 69°; C6-C7-O8-H20 -65°; hydrogen bond O8-H···N1 1.94 Å | 0.00
2: H9-N1-C2-C3 -62°; C4-N5-C6-C7 80°; N5-C6-C7-O8 57°; C6-C7-O8-H20 -40°; hydrogen bond O8-H···N5 2.25 Å | 6.41
3: H9-N1-C2-C3 84°; C4-N5-C6-C7 176°; N5-C6-C7-O8 -59°; C6-C7-O8-H20 48° | 12.33
4: H9-N1-C2-C3 -63°; C4-N5-C6-C7 78°; N5-C6-C7-O8 -68°; C6-C7-O8-H20 177° | 17.92
5: H9-N1-C2-C3 -63°; C4-N5-C6-C7 76°; N5-C6-C7-O8 -177°; C6-C7-O8-H20 -68° | 19.66

N[C@H]1CCN[C@H](CCO)C1:

1: H11-N1-C2-C3 179°; N5-C6-C7-C8 60°; C6-C7-C8-O9 176°; C7-C8-O9-H24 176°; N1 on C2 axial; C7 on C6 equatorial | 0.00
2: H11-N1-C2-C3 177°; N5-C6-C7-C8 -69°; C6-C7-C8-O9 60°; C7-C8-O9-H24 49°; N1 on C2 axial; C7 on C6 equatorial; hydrogen bond N5-H···O9 2.26 Å | 0.13
3: H11-N1-C2-C3 60°; N5-C6-C7-C8 -70°; C6-C7-C8-O9 60°; C7-C8-O9-H24 54°; N1 on C2 axial; C7 on C6 equatorial; hydrogen bond N5-H···O9 2.23 Å | 3.31
4: H11-N1-C2-C3 178°; N5-C6-C7-C8 59°; C6-C7-C8-O9 175°; C7-C8-O9-H24 175°; N1 on C2 axial; C7 on C6 equatorial | 4.08
5: H11-N1-C2-C3 63°; N5-C6-C7-C8 163°; C6-C7-C8-O9 74°; C7-C8-O9-H24 177°; N1 on C2 axial; C7 on C6 equatorial | 4.87

N[C@H]1CCN[C@@H](CCO)C1:

1: H11-N1-C2-C3 -65°; N5-C6-C7-C8 65°; C6-C7-C8-O9 -61°; C7-C8-O9-H24 42°; N1 on C2 equatorial; C7 on C6 equatorial; hydrogen bond O9-H···N5 1.99 Å | 0.00
2: H11-N1-C2-C3 -60°; N5-C6-C7-C8 65°; C6-C7-C8-O9 -62°; C7-C8-O9-H24 41°; N1 on C2 equatorial; C7 on C6 equatorial; hydrogen bond O9-H···N5 1.99 Å | 0.02
3: H11-N1-C2-C3 60°; N5-C6-C7-C8 -69°; C6-C7-C8-O9 65°; C7-C8-O9-H24 59°; N1 on C2 equatorial; C7 on C6 equatorial; hydrogen bond N5-H···O9 2.17 Å | 8.38
4: H11-N1-C2-C3 -62°; N5-C6-C7-C8 -78°; C6-C7-C8-O9 63°; C7-C8-O9-H24 179°; N1 on C2 equatorial; C7 on C6 equatorial; hydrogen bond N5-H···O9 2.15 Å | 9.64
5: H11-N1-C2-C3 60°; N5-C6-C7-C8 -56°; C6-C7-C8-O9 -52°; C7-C8-O9-H24 -61°; N1 on C2 equatorial; C7 on C6 equatorial | 11.87

N[C@H]1CCN[C@]1(Br)C=O:

1: H10-N1-C2-C3 -70°; N5-C6-C8-O9 7° | 0.00
2: H10-N1-C2-C3 68°; N5-C6-C8-O9 8° | 0.72

18
N[C@H]1CCN[C@]1(Br)C=O conformer 1, 0.00 kJ/mol
N 0.973 -1.794 0.710
C -0.046 -0.824 0.419
C -0.230 0.201 1.544
C -0.879 1.425 0.879
N -0.790 1.116 -0.546
C 0.072 0.109 -0.801
Br 2.142 0.751 -0.858
C 0.062 -0.432 -2.201
O -0.578 0.080 -3.086
H 1.887 -1.358 0.694
H 0.979 -2.544 0.033
H -0.984 -1.362 0.258
H 0.754 0.455 1.934
H -0.824 -0.205 2.358
H -1.922 1.553 1.162
H -0.339 2.342 1.116
H -0.959 1.811 -1.254
H 0.684 -1.324 -2.361

18
N[C@H]1CCN[C@]1(Br)C=O conformer 2, 0.72 kJ/mol
N 0.477 2.063 -0.069
C 0.305 0.721 0.428
C -1.040 0.313 1.059
C -1.126 -1.211 0.852
N 0.002 -1.493 -0.033
C 0.478 -0.370 -0.621
Br -0.710 0.243 -2.319
C 1.769 -0.498 -1.379
O 2.284 -1.569 -1.586
H 0.475 2.726 0.692
H -0.268 2.304 -0.710
H 1.108 0.536 1.148
H -1.840 0.815 0.519
H -1.099 0.596 2.107
H -1.012 -1.768 1.781
H -2.071 -1.497 0.389
H 0.073 -2.365 -0.530
H 2.193 0.453 -1.727

N[C@H]1CCN[C@@]1(Br)C=O:

1: H10-N1-C2-C3 74°; N5-C6-C8-O9 -13° | 0.00
2: H10-N1-C2-C3 -58°; N5-C6-C8-O9 137° | 4.05
3: H10-N1-C2-C3 178°; N5-C6-C8-O9 2° | 16.99
4: H10-N1-C2-C3 166°; N5-C6-C8-O9 112°; hydrogen bond N1-H···O9 2.17 Å | 22.15

18
N[C@H]1CCN[C@@]1(Br)C=O conformer 1, 0.00 kJ/mol
N -0.965 -1.374 0.917
C -0.225 -0.916 -0.253
C -0.979 0.021 -1.220
C -0.613 1.451 -0.768
N 0.257 1.223 0.382
C 0.871 0.002 0.271
Br 2.408 -0.048 -1.171
C 1.672 -0.437 1.467
O 1.953 0.320 2.361
H -1.655 -2.065 0.656
H -1.451 -0.599 1.353
H 0.186 -1.786 -0.756
H -2.050 -0.167 -1.168
H -0.651 -0.145 -2.244
H -1.476 2.042 -0.469
H -0.083 1.981 -1.562
H 0.802 1.983 0.758
H 1.997 -1.485 1.447

18
N[C@H]1CCN[C@@]1(Br)C=O conformer 2, 4.05 kJ/mol
N -1.950 -0.321 -0.098
C -0.663 -0.160 -0.753
C -0.299 1.329 -0.872
C 0.645 1.623 0.312
N 0.757 0.330 0.998
C 0.502 -0.686 0.089
Br 2.111 -1.005 -1.210
C 0.431 -2.066 0.688
O -0.404 -2.879 0.383
H -1.930 0.102 0.822
H -2.152 -1.304 0.027
H -0.700 -0.659 -1.716
H -1.206 1.926 -0.841
H 0.210 1.521 -1.812
H 0.252 2.369 0.999
H 1.621 1.955 -0.044
H 1.562 0.210 1.594
H 1.213 -2.286 1.434

18
N[C@H]1CCN[C@@]1(Br)C=O conformer 3, 16.99 kJ/mol
N 1.919 0.852 -0.152
C 0.497 0.818 0.081
C -0.332 0.808 -1.198
C -1.706 0.401 -0.680
N -1.417 -0.532 0.417
C -0.097 -0.403 0.837
Br 0.113 -0.036 2.836
C 0.693 -1.694 0.758
O 0.208 -2.714 0.333
H 2.439 0.883 0.715
H 2.237 0.058 -0.691
H 0.235 1.702 0.663
H 0.055 0.045 -1.879
H -0.310 1.771 -1.702
H -2.325 -0.087 -1.428
H -2.251 1.268 -0.302
H -1.682 -1.493 0.263
H 1.726 -1.649 1.129

18
N[C@H]1CCN[C@@]1(Br)C=O conformer 4, 22.15 kJ/mol
N -0.969 1.799 0.677
C -0.761 0.407 0.376
C -1.062 0.012 -1.068
C -0.488 -1.394 -1.127
N 0.771 -1.219 -0.401
C 0.641 -0.222 0.600
Br 0.745 -0.945 2.481
C 1.878 0.658 0.520
O 1.879 1.809 0.163
H -0.974 1.947 1.678
H -0.220 2.359 0.296
H -1.437 -0.170 1.008
H -2.128 0.058 -1.275
H -0.533 0.669 -1.759
H -0.285 -1.743 -2.137
H -1.160 -2.106 -0.637
H 1.291 -2.044 -0.152
H 2.813 0.124 0.757